Bond dissociation enthalpies (computed, isolated molecules, 298.15 K, some bonds left out, machine-learned potential, ±2 kJ/mol)

**NC(=O)COC(=O)CO**

| bond | radicals formed | bond dissociation enthalpy (kJ/mol) |
| --- | --- | --- |
| C-N | amino radical, [NH2] + O=[C]COC(=O)CO | 418.9 |
| C-C | N[C]=O + [CH2]OC(=O)CO | 359.1 |
| C-O | [CH2]C(N)=O + [O]C(=O)CO | 366.2 |
| C-O | NC(=O)C[O] + O=[C]CO | 414.3 |
| C-C | NC(=O)CO[C]=O + [CH2]O | 380.8 |
| C-O | [CH2]C(=O)OCC(N)=O + hydroxyl radical, [OH] | 378.6 |
| N-H | [NH]C(=O)COC(=O)CO + hydrogen atom, [H] | 475.0 |
| C-H | NC(=O)[CH]OC(=O)CO + hydrogen atom, [H] | 391.6 |
| C-H | NC(=O)COC(=O)[CH]O + hydrogen atom, [H] | 353.3 |
| O-H | NC(=O)COC(=O)C[O] + hydrogen atom, [H] | 454.6 |

**CCOCOCc1ccco1**

| bond | radicals formed | bond dissociation enthalpy (kJ/mol) |
| --- | --- | --- |
| C-C | methyl radical, [CH3] + [CH2]OCOCc1ccco1 | 365.8 |
| C-O | ethyl radical, [CH2]C + [O]COCc1ccco1 | 353.9 |
| C-O | CC[O] + [CH2]OCc1ccco1 | 372.2 |
| C-O | [CH2]OCC + [O]Cc1ccco1 | 372.7 |
| C-O | CCOC[O] + [CH2]c1ccco1 | 285.2 |
| C-C | [CH2]OCOCC + [c]1ccco1 | 451.2 |
| C-H | [CH2]COCOCc1ccco1 + hydrogen atom, [H] | 427.5 |
| C-H | C[CH]OCOCc1ccco1 + hydrogen atom, [H] | 401.2 |
| C-H | CCO[CH]OCc1ccco1 + hydrogen atom, [H] | 410.2 |
| C-H | CCOCO[CH]c1ccco1 + hydrogen atom, [H] | 348.9 |
| C-H | CCOCOCc1[c]cco1 + hydrogen atom, [H] | 500.1 |
| C-H | CCOCOCc1c[c]co1 + hydrogen atom, [H] | 501.8 |
| C-H | CCOCOCc1cc[c]o1 + hydrogen atom, [H] | 500.7 |

**CNC(=O)CC(C)(C)C**

| bond | radicals formed | bond dissociation enthalpy (kJ/mol) |
| --- | --- | --- |
| C-N | methyl radical, [CH3] + CC(C)(C)CC([NH])=O | 396.0 |
| C-N | C[NH] + CC(C)(C)C[C]=O | 400.6 |
| C-C | CN[C]=O + [CH2]C(C)(C)C | 367.6 |
| C-C | [CH2]C(=O)NC + tert-butyl radical, C[C](C)C | 348.2 |
| C-C | CNC(=O)C[C](C)C + methyl radical, [CH3] | 363.5 |
| C-H | [CH2]NC(=O)CC(C)(C)C + hydrogen atom, [H] | 391.2 |
| N-H | C[N]C(=O)CC(C)(C)C + hydrogen atom, [H] | 449.3 |
| C-H | CNC(=O)[CH]C(C)(C)C + hydrogen atom, [H] | 398.2 |
| C-H | [CH2]C(C)(C)CC(=O)NC + hydrogen atom, [H] | 429.0 |

**CNc1ccccc1O**

| bond | radicals formed | bond dissociation enthalpy (kJ/mol) |
| --- | --- | --- |
| C-N | methyl radical, [CH3] + [NH]c1ccccc1O | 268.9 |
| C-N | C[NH] + Oc1[c]cccc1 | 421.2 |
| C-O | CNc1[c]cccc1 + hydroxyl radical, [OH] | 465.0 |
| N-H | C[N]c1ccccc1O + hydrogen atom, [H] | 336.4 |
| C-H | CNc1[c]cccc1O + hydrogen atom, [H] | 471.9 |
| C-H | CNc1c[c]ccc1O + hydrogen atom, [H] | 474.2 |
| C-H | CNc1cc[c]cc1O + hydrogen atom, [H] | 471.9 |
| C-H | CNc1ccc[c]c1O + hydrogen atom, [H] | 470.5 |
| O-H | CNc1ccccc1[O] + hydrogen atom, [H] | 315.6 |

**NCCOC(=O)C(O)[N+](=O)[O-]**

| bond | radicals formed | bond dissociation enthalpy (kJ/mol) |
| --- | --- | --- |
| C-N | amino radical, [NH2] + [CH2]COC(=O)C(O)[N+](=O)[O-] | 365.4 |
| C-C | [CH2]N + [CH2]OC(=O)C(O)[N+](=O)[O-] | 355.3 |
| C-O | [CH2]CN + [O]C(=O)C(O)[N+](=O)[O-] | 402.9 |
| C-O | NCC[O] + O=[C]C(O)[N+](=O)[O-] | 431.0 |
| C-C | NCCO[C]=O + O=[N+]([O-])[CH]O | 321.1 |
| C-O | NCCOC(=O)[CH][N+](=O)[O-] + hydroxyl radical, [OH] | 403.9 |
| N-H | [NH]CCOC(=O)C(O)[N+](=O)[O-] + hydrogen atom, [H] | 424.5 |
| C-H | N[CH]COC(=O)C(O)[N+](=O)[O-] + hydrogen atom, [H] | 374.0 |
| C-H | NC[CH]OC(=O)C(O)[N+](=O)[O-] + hydrogen atom, [H] | 416.0 |
| C-H | NCCOC(=O)[C](O)[N+](=O)[O-] + hydrogen atom, [H] | 377.5 |
| O-H | NCCOC(=O)C([O])[N+](=O)[O-] + hydrogen atom, [H] | 464.8 |
| C-N | NCCOC(=O)[CH]O + O=[N+][O-] | 184.8 |

**C=CC1CN(C(C)=O)CCO1**

| bond | radicals formed | bond dissociation enthalpy (kJ/mol) |
| --- | --- | --- |
| C-C | vinyl radical, [CH]=C + CC(=O)N1C[CH]OCC1 | 416.4 |
| C-N | C=CC1C[N]CCO1 + acetyl radical, C[C]=O | 378.7 |
| C-C | C=CC1CN([C]=O)CCO1 + methyl radical, [CH3] | 361.6 |
| C-H | [CH]=CC1CN(C(C)=O)CCO1 + hydrogen atom, [H] | 466.3 |
| C-H | C=[C]C1CN(C(C)=O)CCO1 + hydrogen atom, [H] | 458.9 |
| C-H | C=C[C]1CN(C(C)=O)CCO1 + hydrogen atom, [H] | 350.3 |
| C-H | C=CC1[CH]N(C(C)=O)CCO1 + hydrogen atom, [H] | 395.1 |
| C-H | [CH2]C(=O)N1CCOC(C=C)C1 + hydrogen atom, [H] | 414.9 |
| C-H | C=CC1CN(C(C)=O)[CH]CO1 + hydrogen atom, [H] | 389.8 |
| C-H | C=CC1CN(C(C)=O)C[CH]O1 + hydrogen atom, [H] | 406.5 |

**CSCC=Cc1cccc(F)c1**

| bond | radicals formed | bond dissociation enthalpy (kJ/mol) |
| --- | --- | --- |
| C-S | methyl radical, [CH3] + Fc1cccc(C=CC[S])c1 | 313.6 |
| C-S | C[S] + [CH2]C=Cc1cccc(F)c1 | 230.0 |
| C-C | [CH2]SC + [CH]=Cc1cccc(F)c1 | 396.1 |
| C-C | [CH]=CCSC + Fc1c[c]ccc1 | 490.7 |
| C-F | CSCC=Cc1c[c]ccc1 + fluorine atom, [F] | 529.0 |
| C-H | [CH2]SCC=Cc1cccc(F)c1 + hydrogen atom, [H] | 393.9 |
| C-H | CS[CH]C=Cc1cccc(F)c1 + hydrogen atom, [H] | 328.7 |
| C-H | CSC[C]=Cc1cccc(F)c1 + hydrogen atom, [H] | 457.6 |
| C-H | CSCC=[C]c1cccc(F)c1 + hydrogen atom, [H] | 436.6 |
| C-H | CSCC=Cc1[c]ccc(F)c1 + hydrogen atom, [H] | 473.3 |
| C-H | CSCC=Cc1c[c]cc(F)c1 + hydrogen atom, [H] | 472.5 |
| C-H | CSCC=Cc1cc[c]c(F)c1 + hydrogen atom, [H] | 483.7 |
| C-H | CSCC=Cc1[c]c(F)ccc1 + hydrogen atom, [H] | 483.3 |